Vibrations (computed, gas phase, harmonic)

C=C(C)/C(Cc1ccccc1)=N/C, C12H15N

Vibrational wavenumbers, cm⁻¹: 26, 47, 61, 104, 114, 185, 191, 222, 232, 295, 391, 404, 411, 416, 468, 498, 534, 558, 627, 653, 707, 720, 743, 797, 841, 860, 911, 926, 933, 970, 989, 1006, 1017, 1020, 1050, 1052, 1069, 1098, 1104, 1145, 1162, 1173, 1203, 1214, 1237, 1297, 1339, 1364, 1386, 1419, 1434, 1448, 1478, 1483, 1488, 1495, 1506, 1528, 1534, 1632, 1653, 1667, 1683, 3012, 3048, 3061, 3078, 3100, 3119, 3126, 3134, 3154, 3167, 3174, 3186, 3194, 3207, 3241
Zero-point energy: 150.4 kcal/mol
Entropy at 298.15 K (vibrations below 60 cm^-1 counted as 60): 470.8 J/(mol K)
Rotational constants (GHz): 1.327, 0.515, 0.455

C=C(C)C/C(=N/C)C(F)F, C7H11F2N

Vibrational wavenumbers, cm⁻¹: 38, 50, 82, 107, 130, 182, 234, 259, 281, 314, 402, 414, 462, 482, 505, 612, 681, 778, 810, 866, 923, 927, 991, 1021, 1067, 1074, 1096, 1119, 1128, 1169, 1207, 1277, 1319, 1328, 1389, 1396, 1417, 1446, 1453, 1478, 1487, 1488, 1502, 1522, 1703, 1722, 3032, 3033, 3069, 3090, 3094, 3108, 3129, 3130, 3131, 3146, 3237
Zero-point energy: 108.0 kcal/mol
Entropy at 298.15 K (vibrations below 60 cm^-1 counted as 60): 438.9 J/(mol K)
Rotational constants (GHz): 1.807, 1.008, 0.715

C=C(C)C/C(=N\C)C(N)=O, C7H12N2O

Vibrational wavenumbers, cm⁻¹: 32, 47, 51, 80, 132, 196, 238, 241, 274, 290, 395, 404, 439, 461, 498, 565, 606, 657, 701, 752, 829, 857, 910, 928, 991, 1019, 1059, 1072, 1098, 1099, 1157, 1169, 1242, 1303, 1331, 1410, 1420, 1435, 1450, 1473, 1486, 1489, 1498, 1518, 1590, 1700, 1704, 1759, 3030, 3033, 3063, 3096, 3100, 3118, 3132, 3136, 3140, 3229, 3597, 3748
Zero-point energy: 116.5 kcal/mol
Entropy at 298.15 K (vibrations below 60 cm^-1 counted as 60): 447.6 J/(mol K)
Rotational constants (GHz): 1.770, 1.075, 0.767

C=C(C)C/C(=N/C)N(C)C, C8H16N2

Vibrational wavenumbers, cm⁻¹: 40, 76, 83, 131, 152, 174, 228, 236, 256, 280, 290, 310, 381, 403, 412, 435, 490, 621, 697, 700, 789, 846, 914, 918, 988, 993, 1032, 1066, 1081, 1085, 1111, 1126, 1142, 1174, 1184, 1236, 1272, 1306, 1327, 1377, 1417, 1430, 1446, 1450, 1471, 1475, 1486, 1491, 1496, 1505, 1510, 1513, 1515, 1532, 1690, 1705, 2982, 3004, 3008, 3034, 3061, 3073, 3074, 3084, 3095, 3109, 3113, 3128, 3134, 3138, 3163, 3226
Zero-point energy: 145.7 kcal/mol
Entropy at 298.15 K (vibrations below 60 cm^-1 counted as 60): 450.6 J/(mol K)
Rotational constants (GHz): 1.744, 1.028, 0.838

C=C(C)C/C(=N\C)N(C)C, C8H16N2

Vibrational wavenumbers, cm⁻¹: 48, 69, 102, 126, 146, 191, 194, 195, 239, 250, 304, 335, 370, 409, 444, 464, 493, 580, 664, 706, 810, 870, 921, 930, 984, 993, 1029, 1063, 1082, 1084, 1114, 1127, 1157, 1175, 1181, 1252, 1256, 1298, 1366, 1414, 1420, 1441, 1445, 1451, 1476, 1486, 1488, 1490, 1493, 1499, 1507, 1514, 1524, 1537, 1686, 1706, 2991, 2998, 3003, 3025, 3040, 3058, 3074, 3084, 3089, 3094, 3117, 3128, 3140, 3157, 3160, 3230
Zero-point energy: 145.8 kcal/mol
Entropy at 298.15 K (vibrations below 60 cm^-1 counted as 60): 452.9 J/(mol K)
Rotational constants (GHz): 1.713, 1.023, 0.757

C=C(C)C/C(=N/C)OC(C)=O, C8H13NO2

Vibrational wavenumbers, cm⁻¹: 42, 54, 69, 89, 100, 126, 141, 181, 187, 258, 277, 360, 390, 406, 433, 486, 549, 587, 652, 682, 758, 827, 864, 909, 916, 954, 993, 1026, 1034, 1069, 1071, 1082, 1126, 1134, 1197, 1215, 1274, 1312, 1337, 1408, 1419, 1439, 1450, 1471, 1479, 1487, 1491, 1493, 1501, 1516, 1705, 1761, 1820, 3032, 3035, 3058, 3066, 3102, 3110, 3120, 3132, 3134, 3141, 3141, 3183, 3231
Zero-point energy: 125.9 kcal/mol
Entropy at 298.15 K (vibrations below 60 cm^-1 counted as 60): 473.9 J/(mol K)
Rotational constants (GHz): 1.345, 0.975, 0.735